# Computed isomers (isolated molecules, 298.15 K)

## C12H16F5N5OS (±0.3 kcal/mol)

isomer,relative enthalpy (kcal/mol)
ON[C@H]1C[C@@H](Sc2nn[nH]n2)[C@H]2CC[C@@H](C(F)(F)F)[C@H]2[C@H]1C(F)F,7.4
ON[C@H]1C[C@@H](Sc2nn[nH]n2)[C@H]2CC[C@H](C(F)(F)F)[C@H]2[C@H]1C(F)F,4.0
ON[C@H]1C[C@H](Sc2nn[nH]n2)[C@@H]2CC[C@@H](C(F)(F)F)[C@H]2[C@@H]1C(F)F,0.7
ON[C@H]1C[C@H](Sc2nn[nH]n2)[C@@H]2CC[C@@H](C(F)(F)F)[C@@H]2[C@H]1C(F)F,0.0

## C8H7F3N6O2 (±0.8 kcal/mol)

isomer,relative enthalpy (kcal/mol)
FC(F)(F)OCc1ncncc1OCn1ncnn1,27.6
O[C@H](Nc1nnc(OC(F)(F)F)[nH]1)c1cnccn1,0.0

## C5H5F4NO2 (±0.2 kcal/mol)

isomer,relative enthalpy (kcal/mol)
O=C1N[C@H](CF)[C@@H]1OC(F)(F)F,0.1
O=C1N[C@H](CF)[C@H]1OC(F)(F)F,0.0

## C4H10N2O2 (±0.4 kcal/mol)

isomer,relative enthalpy (kcal/mol)
CCCNC[N+](=O)[O-],72.5
CC(=O)ONCCN,38.5
COCOC(=N)CN,29.4
COCC(=N)OCN,27.3
COC(=O)CNCN,14.4
COCNCC(N)=O,13.2
CNC(=O)NCOC,7.2
CC(=O)OCNCN,6.3
NC(=O)CNCCO,6.1
NCCNCC(=O)O,5.3
CC(=O)NCNCO,2.6
CNC(=O)NCCO,0.0

## C7H9NS2 (±0.5 kcal/mol)

isomer,relative enthalpy (kcal/mol)
CC#CCSSCCC#N,39.6
C=C[C@H](S)S/C=C/CC#N,37.7
CS[C@H]1N[C@@H]1c1cccs1,31.2
CS/C=N/Cc1cccs1,18.1
CSC/N=C/c1cccs1,17.9
C/N=C(\CS)c1cccs1,16.7
NCCC(=S)c1cccs1,13.7
CSC(=N)Cc1cccs1,9.1
SCSCc1ccncc1,5.8
CSc1cccnc1SC,3.9
SCNc1cccc(S)c1,3.3
CSSCc1ccncc1,0.0

## C6H10N2O3 (±0.5 kcal/mol)

isomer,relative enthalpy (kcal/mol)
CC(=O)N1CC[C@H]([N+](=O)[O-])C1,82.3
CCN1C[C@H]([N+](=O)[O-])CC1=O,80.5
N=C(C[C@H]1CO1)OCC(N)=O,51.8
CC(=O)ON1C[C@H](N)CC1=O,50.4
CN(C)[C@H](O)C(=O)OCC#N,50.2
COC[C@](O)(C#N)CC(N)=O,35.8
CO[C@H]1NC(=O)[C@@H]1NC(C)=O,35.1
COC(=O)[C@H]1NC(=O)[C@H]1CN,34.7
CC(=O)O[C@H]1CC(=O)N(N)C1,31.2
CC(=O)CC(=O)NCC(N)=O,4.6
NC(=O)N1CC[C@H](O)CC1=O,0.6
NC(=O)N1CC[C@H](C(=O)O)C1,0.0

## C12H13NO3 (±0.3 kcal/mol)

isomer,relative enthalpy (kcal/mol)
C=C[C@H](OC/C=C\c1ccccc1)[N+](=O)[O-],2.2
C=C[C@H](OC/C=C/c1ccccc1)[N+](=O)[O-],0.0

## C15H24N2Si (±0.8 kcal/mol)

isomer,relative enthalpy (kcal/mol)
C[Si](C)(C)[C@H]1CCC[C@@H](/N=N/c2ccccc2)C1,13.0
C[Si](C)(C)[C@H]1c2cnncc2C[C@H]2CCCC[C@@H]21,0.0